Electron affinities of radicals (computed, isolated molecules, 298.15 K, from a machine-learned potential, ±0.6 kcal/mol)

radical: anion, electron affinity (kcal/mol)
- C=Cc1ccc2ccc(C([NH])=O)nc2c1: C=Cc1ccc2ccc(C([NH-])=O)nc2c1, 69.9